Electron affinities of radicals, computed (isolated molecules, 298.15 K, from a machine-learned potential, ±0.02 eV)

radical	anion	electron affinity (eV)
CCOc1cccc(S(=O)(=O)[C]2CCCSC2)c1	CCOc1cccc(S(=O)(=O)[C-]2CCCSC2)c1	2.116
C[CH]C(=O)C(=O)O	C[CH-]C(=O)C(=O)O	2.696